Computed conformers of O=C(CO)OCc1ccccc1 (isolated molecules, atoms numbered as in the SMILES, hydrogens last, machine-learned potential, ±0.004 eV):

| conformer | shape | ΔE (eV) |
| --- | --- | --- |
| 1 | O1-C2-C3-O4 -4°; C2-C3-O4-H15 4°; O1-C2-O5-C6 -4°; C2-O5-C6-C7 -86°; O5-C6-C7-C8 -83°; hydrogen bond O4-H···O1 2.08 Å | 0.000 |
| 2 | O1-C2-C3-O4 1°; C2-C3-O4-H15 -1°; O1-C2-O5-C6 0°; C2-O5-C6-C7 -178°; O5-C6-C7-C8 85°; hydrogen bond O4-H···O1 2.08 Å | 0.028 |
| 3 | O1-C2-C3-O4 -166°; C2-C3-O4-H15 -36°; O1-C2-O5-C6 -2°; C2-O5-C6-C7 -88°; O5-C6-C7-C8 -85° | 0.106 |
| 4 | O1-C2-C3-O4 -159°; C2-C3-O4-H15 -38°; O1-C2-O5-C6 1°; C2-O5-C6-C7 -179°; O5-C6-C7-C8 -76° | 0.127 |
| 5 | O1-C2-C3-O4 -161°; C2-C3-O4-H15 -36°; O1-C2-O5-C6 2°; C2-O5-C6-C7 172°; O5-C6-C7-C8 109° | 0.129 |